## Bond dissociation enthalpies, calculated (isolated molecules, 298.15 K, from a machine-learned potential, ±0.5 kcal/mol)

### O=C(O)c1nc(F)co1

{"bond": "C-F", "radicals_formed": "O=C(O)c1n[c]co1 + fluorine atom ([F])", "bond_dissociation_enthalpy_kcal_per_mol": 129.1}
{"bond": "C-H", "radicals_formed": "O=C(O)c1nc(F)[c]o1 + hydrogen atom ([H])", "bond_dissociation_enthalpy_kcal_per_mol": 124.1}
{"bond": "O-H", "radicals_formed": "[O]C(=O)c1nc(F)co1 + hydrogen atom ([H])", "bond_dissociation_enthalpy_kcal_per_mol": 111.9}
{"bond": "C-O", "radicals_formed": "O=[C]c1nc(F)co1 + hydroxyl radical ([OH])", "bond_dissociation_enthalpy_kcal_per_mol": 109.7}
{"bond": "C-C", "radicals_formed": "O=[C]O + Fc1co[c]n1", "bond_dissociation_enthalpy_kcal_per_mol": 108.2}

### CS(=O)(=O)OCC=CCCO

{"bond": "C-H", "radicals_formed": "CS(=O)(=O)OC[C]=CCCO + hydrogen atom ([H])", "bond_dissociation_enthalpy_kcal_per_mol": 111.2}
{"bond": "O-H", "radicals_formed": "CS(=O)(=O)OCC=CCC[O] + hydrogen atom ([H])", "bond_dissociation_enthalpy_kcal_per_mol": 109.6}
{"bond": "C-H", "radicals_formed": "CS(=O)(=O)OCC=[C]CCO + hydrogen atom ([H])", "bond_dissociation_enthalpy_kcal_per_mol": 108.7}
{"bond": "C-C", "radicals_formed": "[CH]=CCOS(C)(=O)=O + [CH2]CO", "bond_dissociation_enthalpy_kcal_per_mol": 106.2}
{"bond": "C-H", "radicals_formed": "[CH2]S(=O)(=O)OCC=CCCO + hydrogen atom ([H])", "bond_dissociation_enthalpy_kcal_per_mol": 105.3}
{"bond": "C-C", "radicals_formed": "[CH2]OS(C)(=O)=O + [CH]=CCCO", "bond_dissociation_enthalpy_kcal_per_mol": 104.6}
{"bond": "C-O", "radicals_formed": "[CH2]CC=CCOS(C)(=O)=O + hydroxyl radical ([OH])", "bond_dissociation_enthalpy_kcal_per_mol": 98.6}
{"bond": "C-H", "radicals_formed": "CS(=O)(=O)OCC=CC[CH]O + hydrogen atom ([H])", "bond_dissociation_enthalpy_kcal_per_mol": 95.8}
{"bond": "C-H", "radicals_formed": "CS(=O)(=O)OCC=C[CH]CO + hydrogen atom ([H])", "bond_dissociation_enthalpy_kcal_per_mol": 91.3}
{"bond": "C-H", "radicals_formed": "CS(=O)(=O)O[CH]C=CCCO + hydrogen atom ([H])", "bond_dissociation_enthalpy_kcal_per_mol": 88.1}
{"bond": "O-S", "radicals_formed": "C[S](=O)=O + [O]CC=CCCO", "bond_dissociation_enthalpy_kcal_per_mol": 84.8}
{"bond": "C-S", "radicals_formed": "methyl radical ([CH3]) + O=[S](=O)OCC=CCCO", "bond_dissociation_enthalpy_kcal_per_mol": 80.0}
{"bond": "C-O", "radicals_formed": "CS([O])(=O)=O + [CH2]C=CCCO", "bond_dissociation_enthalpy_kcal_per_mol": 76.3}
{"bond": "C-C", "radicals_formed": "[CH2]C=CCOS(C)(=O)=O + [CH2]O", "bond_dissociation_enthalpy_kcal_per_mol": 75.5}

### NC(=O)C1CCN(C(=O)O)C1

{"bond": "N-H", "radicals_formed": "[NH]C(=O)C1CCN(C(=O)O)C1 + hydrogen atom ([H])", "bond_dissociation_enthalpy_kcal_per_mol": 112.6}
{"bond": "O-H", "radicals_formed": "NC(=O)C1CCN(C([O])=O)C1 + hydrogen atom ([H])", "bond_dissociation_enthalpy_kcal_per_mol": 109.0}
{"bond": "C-O", "radicals_formed": "NC(=O)C1CCN([C]=O)C1 + hydroxyl radical ([OH])", "bond_dissociation_enthalpy_kcal_per_mol": 108.9}
{"bond": "C-N", "radicals_formed": "amino radical ([NH2]) + O=[C]C1CCN(C(=O)O)C1", "bond_dissociation_enthalpy_kcal_per_mol": 99.2}
{"bond": "C-H", "radicals_formed": "NC(=O)C1[CH]CN(C(=O)O)C1 + hydrogen atom ([H])", "bond_dissociation_enthalpy_kcal_per_mol": 98.7}
{"bond": "C-N", "radicals_formed": "NC(=O)C1CC[N]C1 + O=[C]O", "bond_dissociation_enthalpy_kcal_per_mol": 95.4}
{"bond": "C-H", "radicals_formed": "NC(=O)C1C[CH]N(C(=O)O)C1 + hydrogen atom ([H])", "bond_dissociation_enthalpy_kcal_per_mol": 92.6}
{"bond": "C-H", "radicals_formed": "NC(=O)[C]1CCN(C(=O)O)C1 + hydrogen atom ([H])", "bond_dissociation_enthalpy_kcal_per_mol": 92.1}
{"bond": "C-H", "radicals_formed": "NC(=O)C1[CH]N(C(=O)O)CC1 + hydrogen atom ([H])", "bond_dissociation_enthalpy_kcal_per_mol": 91.7}
{"bond": "C-C", "radicals_formed": "N[C]=O + O=C(O)N1C[CH]CC1", "bond_dissociation_enthalpy_kcal_per_mol": 85.5}